## Computed dissociation curves (gas phase, molecules kept rigid in the shapes that they have in contact, zero with the same shapes far apart, from a machine-learned potential, ±0.1 kcal/mol)

### FC[C@@H](F)Cl and C, C···C

distance (Å)  energy (kcal/mol)
3.19          -0.4
3.39          -1.3
3.59          -1.5
3.79          -1.4
3.99          -1.2
4.29          -0.9
4.59          -0.6
5.09          -0.3
5.59          -0.2
6.59          -0.1
7.59          0.0
9.59          0.0

### C=COCBr and N#Cc1ccccc1, Br···N

distance (Å)  energy (kcal/mol)
3.60          -4.2
3.80          -5.3
4.00          -5.6
4.20          -5.4
4.40          -5.0
4.70          -4.3
5.00          -3.5
5.50          -2.5
6.00          -1.7
7.00          -0.8
8.00          -0.4
10.00         -0.2